Conformers, computed (gas phase, atoms numbered as in the SMILES, hydrogens last, from a machine-learned potential, ±0.1 kcal/mol):

**CN(Cc1cccs1)C(=O)C[C@H]1CO1**

conformer	shape	energy above the lowest (kcal/mol)
1	C1-N2-C3-C4 72°; N2-C3-C4-C5 -109°; C1-N2-C9-O10 -166°; N2-C9-C11-C12 177°; C9-C11-C12-C13 95°	0.00
2	C1-N2-C3-C4 -87°; N2-C3-C4-C5 -6°; C1-N2-C9-O10 -5°; N2-C9-C11-C12 93°; C9-C11-C12-C13 -153°	0.02
3	C1-N2-C3-C4 -72°; N2-C3-C4-C5 108°; C1-N2-C9-O10 165°; N2-C9-C11-C12 -175°; C9-C11-C12-C13 98°	0.05
4	C1-N2-C3-C4 -81°; N2-C3-C4-C5 -79°; C1-N2-C9-O10 168°; N2-C9-C11-C12 93°; C9-C11-C12-C13 -158°	0.14
5	C1-N2-C3-C4 -75°; N2-C3-C4-C5 -78°; C1-N2-C9-O10 166°; N2-C9-C11-C12 -175°; C9-C11-C12-C13 97°	0.29

**CN(Cc1cccs1)C(=O)CCC#N**

conformer	shape	energy above the lowest (kcal/mol)
1	C1-N2-C3-C4 -71°; N2-C3-C4-C5 109°; C1-N2-C9-O10 166°; N2-C9-C11-C12 -177°; C9-C11-C12-C13 -179°	0.00
2	C1-N2-C3-C4 79°; N2-C3-C4-C5 83°; C1-N2-C9-O10 -168°; N2-C9-C11-C12 177°; C9-C11-C12-C13 179°	0.28
3	C1-N2-C3-C4 -69°; N2-C3-C4-C5 126°; C1-N2-C9-O10 -4°; N2-C9-C11-C12 -179°; C9-C11-C12-C13 -179°	0.79
4	C1-N2-C3-C4 -85°; N2-C3-C4-C5 -17°; C1-N2-C9-O10 -6°; N2-C9-C11-C12 -155°; C9-C11-C12-C13 69°	0.91
5	C1-N2-C3-C4 -84°; N2-C3-C4-C5 -8°; C1-N2-C9-O10 -5°; N2-C9-C11-C12 -175°; C9-C11-C12-C13 -179°	0.92

**CN(Cc1cccs1)C(=O)COC(F)(F)F**

conformer	shape	energy above the lowest (kcal/mol)
1	C1-N2-C3-C4 -80°; N2-C3-C4-C5 -74°; C1-N2-C9-O10 166°; N2-C9-C11-O12 -52°; C9-C11-O12-C13 172°	0.00
2	C1-N2-C3-C4 -82°; N2-C3-C4-C5 -86°; C1-N2-C9-O10 175°; N2-C9-C11-O12 55°; C9-C11-O12-C13 74°	0.16
3	C1-N2-C3-C4 -83°; N2-C3-C4-C5 -85°; C1-N2-C9-O10 175°; N2-C9-C11-O12 54°; C9-C11-O12-C13 72°	0.18
4	C1-N2-C3-C4 -78°; N2-C3-C4-C5 -80°; C1-N2-C9-O10 172°; N2-C9-C11-O12 67°; C9-C11-O12-C13 -171°	0.29
5	C1-N2-C3-C4 -68°; N2-C3-C4-C5 -50°; C1-N2-C9-O10 -3°; N2-C9-C11-O12 -56°; C9-C11-O12-C13 172°	0.76

**CN(Cc1ccncc1)C(=O)CBr**

conformer	shape	energy above the lowest (kcal/mol)
1	C1-N2-C3-C4 71°; N2-C3-C4-C5 52°; C1-N2-C10-O11 -172°; N2-C10-C12-Br13 -77°	0.00
2	C1-N2-C3-C4 -72°; N2-C3-C4-C5 -59°; C1-N2-C10-O11 172°; N2-C10-C12-Br13 78°	0.02
3	C1-N2-C3-C4 -72°; N2-C3-C4-C5 -64°; C1-N2-C10-O11 171°; N2-C10-C12-Br13 77°	0.06
4	C1-N2-C3-C4 -79°; N2-C3-C4-C5 -70°; C1-N2-C10-O11 174°; N2-C10-C12-Br13 -69°	0.29
5	C1-N2-C3-C4 -82°; N2-C3-C4-C5 169°; C1-N2-C10-O11 -2°; N2-C10-C12-Br13 77°	0.45

**CN(Cc1ccncc1)C(=O)CC#N**

conformer	shape	energy above the lowest (kcal/mol)
1	C1-N2-C3-C4 -78°; N2-C3-C4-C5 -68°; C1-N2-C10-O11 174°; N2-C10-C12-C13 -58°	0.00
2	C1-N2-C3-C4 -68°; N2-C3-C4-C5 -61°; C1-N2-C10-O11 171°; N2-C10-C12-C13 68°	0.23
3	C1-N2-C3-C4 83°; N2-C3-C4-C5 -171°; C1-N2-C10-O11 3°; N2-C10-C12-C13 -69°	0.45

**CN(Cc1ccncc1)C(=O)CCF**

conformer	shape	energy above the lowest (kcal/mol)
1	C1-N2-C3-C4 -73°; N2-C3-C4-C5 107°; C1-N2-C10-O11 171°; N2-C10-C12-C13 -179°; C10-C12-C13-F14 -179°	0.00
2	C1-N2-C3-C4 -75°; N2-C3-C4-C5 -61°; C1-N2-C10-O11 174°; N2-C10-C12-C13 -174°; C10-C12-C13-F14 180°	0.02
3	C1-N2-C3-C4 69°; N2-C3-C4-C5 32°; C1-N2-C10-O11 -173°; N2-C10-C12-C13 -108°; C10-C12-C13-F14 65°	0.19
4	C1-N2-C3-C4 -78°; N2-C3-C4-C5 -15°; C1-N2-C10-O11 -3°; N2-C10-C12-C13 -179°; C10-C12-C13-F14 -178°	0.42
5	C1-N2-C3-C4 -89°; N2-C3-C4-C5 175°; C1-N2-C10-O11 -4°; N2-C10-C12-C13 103°; C10-C12-C13-F14 -69°	0.48